Computed bond dissociation enthalpies (gas phase, 298.15 K, some bonds left out, ±0.6 kcal/mol)

O=C(CO)NO:

bond: radicals formed | bond dissociation enthalpy (kcal/mol)
C-O: [CH2]C(=O)NO + [OH] | 89.9
C-N: O=[C]CO + [NH]O | 78.9
N-O: [NH]C(=O)CO + [OH] | 69.8
C-H: O=C([CH]O)NO + [H] | 84.9
O-H: [O]CC(=O)NO + [H] | 105.7
N-H: O=C(CO)[N]O + [H] | 85.5
O-H: [O]NC(=O)CO + [H] | 78.2

C=CSC(C=C)c1ccc(C#N)cc1:

C-S: [CH]=C + C=CC([S])c1ccc(C#N)cc1 | 86.4
C-S: C=C[S] + C=C[CH]c1ccc(C#N)cc1 | 45.2
C-C: C=CS[CH]c1ccc(C#N)cc1 + [CH]=C | 82.5
C-C: C=C[CH]SC=C + N#Cc1cc[c]cc1 | 84.6
C-C: C=CSC(C=C)c1cc[c]cc1 + [C]#N | 133.9
C-H: [CH]=CSC(C=C)c1ccc(C#N)cc1 + [H] | 111.0
C-H: C=[C]SC(C=C)c1ccc(C#N)cc1 + [H] | 104.0
C-H: C=CS[C](C=C)c1ccc(C#N)cc1 + [H] | 75.8
C-H: C=[C]C(SC=C)c1ccc(C#N)cc1 + [H] | 107.3
C-H: [CH]=CC(SC=C)c1ccc(C#N)cc1 + [H] | 111.6
C-H: C=CSC(C=C)c1[c]cc(C#N)cc1 + [H] | 113.6
C-H: C=CSC(C=C)c1c[c]c(C#N)cc1 + [H] | 114.5

CCNC(=O)OCSC:

C-C: [CH3] + [CH2]NC(=O)OCSC | 84.4
C-N: [CH2]C + CSCOC([NH])=O | 96.5
C-N: CC[NH] + CSCO[C]=O | 102.0
C-O: CCN[C]=O + CSC[O] | 96.9
C-O: CCNC([O])=O + [CH2]SC | 81.3
C-S: [CH2]OC(=O)NCC + C[S] | 72.2
C-S: CCNC(=O)OC[S] + [CH3] | 73.5
C-H: [CH2]CNC(=O)OCSC + [H] | 102.6
C-H: C[CH]NC(=O)OCSC + [H] | 93.5
N-H: CC[N]C(=O)OCSC + [H] | 109.0
C-H: CCNC(=O)O[CH]SC + [H] | 94.8
C-H: [CH2]SCOC(=O)NCC + [H] | 94.5

C=Cc1nc2ccc(C(C)=O)cc2[nH]1:

C-C: [CH]=C + CC(=O)c1ccc2n[c][nH]c2c1 | 122.3
C-C: C=Cc1nc2cc[c]cc2[nH]1 + C[C]=O | 99.3
C-C: C=Cc1nc2ccc([C]=O)cc2[nH]1 + [CH3] | 84.9
C-H: [CH]=Cc1nc2ccc(C(C)=O)cc2[nH]1 + [H] | 110.8
C-H: C=[C]c1nc2ccc(C(C)=O)cc2[nH]1 + [H] | 107.0
C-H: C=Cc1nc2[c]cc(C(C)=O)cc2[nH]1 + [H] | 114.8
C-H: C=Cc1nc2c[c]c(C(C)=O)cc2[nH]1 + [H] | 112.2
C-H: [CH2]C(=O)c1ccc2nc(C=C)[nH]c2c1 + [H] | 96.8
C-H: C=Cc1nc2ccc(C(C)=O)[c]c2[nH]1 + [H] | 113.2
N-H: C=CC1=Nc2ccc(C(C)=O)cc2[N]1 + [H] | 97.2

C#Cc1cc(C(F)(F)F)ccn1:

C-C: [C]#C + FC(F)(F)c1c[c]ncc1 | 133.3
C-C: C#Cc1c[c]ccn1 + F[C](F)F | 108.2
C-F: C#Cc1cc([C](F)F)ccn1 + [F] | 118.0
C-H: [C]#Cc1cc(C(F)(F)F)ccn1 + [H] | 133.9
C-H: C#Cc1[c]c(C(F)(F)F)ccn1 + [H] | 115.4
C-H: C#Cc1cc(C(F)(F)F)[c]cn1 + [H] | 115.2
C-H: C#Cc1cc(C(F)(F)F)c[c]n1 + [H] | 108.0

CC(=O)NC(N)C(=O)OCN(C)C:

C-C: [CH3] + CN(C)COC(=O)C(N)N[C]=O | 88.4
C-N: C[C]=O + CN(C)COC(=O)C([NH])N | 96.3
C-N: CC([NH])=O + CN(C)COC(=O)[CH]N | 78.1
C-N: CC(=O)N[CH]C(=O)OCN(C)C + [NH2] | 71.4
C-C: CC(=O)N[CH]N + CN(C)CO[C]=O | 83.2
C-O: CC(=O)NC(N)[C]=O + CN(C)C[O] | 100.2
C-O: CC(=O)NC(N)C([O])=O + [CH2]N(C)C | 85.9
C-N: [CH2]OC(=O)C(N)NC(C)=O + C[N]C | 83.0
C-N: C[N]COC(=O)C(N)NC(C)=O + [CH3] | 83.0
C-H: [CH2]C(=O)NC(N)C(=O)OCN(C)C + [H] | 98.6
N-H: CC(=O)[N]C(N)C(=O)OCN(C)C + [H] | 108.1
C-H: CC(=O)N[C](N)C(=O)OCN(C)C + [H] | 74.3
N-H: CC(=O)NC([NH])C(=O)OCN(C)C + [H] | 103.3
C-H: CC(=O)NC(N)C(=O)O[CH]N(C)C + [H] | 94.7
C-H: [CH2]N(C)COC(=O)C(N)NC(C)=O + [H] | 93.9

C#Cc1ccc2nc(C(=O)OC)[nH]c2c1:

C-C: [C]#C + COC(=O)c1nc2cc[c]cc2[nH]1 | 140.1
C-C: C#Cc1ccc2n[c][nH]c2c1 + CO[C]=O | 110.3
C-O: C#Cc1ccc2nc([C]=O)[nH]c2c1 + C[O] | 102.1
C-O: C#Cc1ccc2nc(C([O])=O)[nH]c2c1 + [CH3] | 90.6
C-H: [C]#Cc1ccc2nc(C(=O)OC)[nH]c2c1 + [H] | 129.9
C-H: C#Cc1[c]cc2nc(C(=O)OC)[nH]c2c1 + [H] | 114.4
C-H: C#Cc1c[c]c2nc(C(=O)OC)[nH]c2c1 + [H] | 115.0
C-H: C#Cc1ccc2nc(C(=O)O[CH2])[nH]c2c1 + [H] | 101.5
N-H: C#Cc1ccc2c(c1)[N]C(C(=O)OC)=N2 + [H] | 103.7
C-H: C#Cc1[c]c2[nH]c(C(=O)OC)nc2cc1 + [H] | 115.1

CSC=CN=[N+]=[N-]:

C-S: [CH3] + [N-]=[N+]=NC=C[S] | 63.0
C-S: C[S] + [CH]=CN=[N+]=[N-] | 86.3
C-N: [CH]=CSC + [N]=[N+]=[N-] | 86.2
C-H: [CH2]SC=CN=[N+]=[N-] + [H] | 93.9
C-H: CS[C]=CN=[N+]=[N-] + [H] | 104.4
C-H: CSC=[C]N=[N+]=[N-] + [H] | 107.8